# Geometry and vibrations of C/N=C(/CO)C[S@](C)=O, C5H11NO2S, calculated (gas phase, Å, at the energy minimum)

20
C/N=C(/CO)C[S@](C)=O C5H11NO2S
H 2.496 -0.053 0.099
H 2.303 0.456 1.782
O -1.534 -1.846 1.713
C 2.191 -0.381 1.094
C 0.294 -0.207 -1.153
H -1.240 3.066 -0.488
H -1.902 1.561 -1.175
H 1.225 -0.563 -1.593
H 2.861 -1.169 1.431
S 0.479 1.607 -1.115
H -2.098 -0.645 0.150
C -1.163 1.982 -0.496
H -0.673 -1.726 2.142
O 0.506 2.033 -2.530
N 0.832 -0.875 1.182
H -0.520 -0.409 -1.851
H -1.278 1.593 0.515
C 0.030 -0.808 0.199
H -1.464 -2.219 -0.312
C -1.344 -1.397 0.405

Harmonic vibrations (cm^-1): 54, 70, 86, 136, 183, 224, 250, 257, 276, 300, 335, 377, 455, 473, 534, 657, 680, 753, 808, 874, 950, 969, 1020, 1066, 1102, 1126, 1132, 1150, 1158, 1218, 1264, 1275, 1333, 1337, 1443, 1456, 1465, 1476, 1479, 1495, 1508, 1514, 1730, 2994, 3029, 3035, 3041, 3060, 3112, 3122, 3125, 3148, 3158, 3656
Zero-point energy: 102.8 kcal/mol
Entropy at 298.15 K (vibrations below 60 cm^-1 counted as 60): 431.8 J/(mol K)
Rotational constants (GHz): 2.135, 0.875, 0.719